**Reaction energies (computed, gas phase, 298.15 K, from a machine-learned potential, ±0.8 kcal/mol)**

reaction	type	ΔH (kcal/mol)	Gibbs energy of reaction (kcal/mol)
N#CC1CCC(c2ccc(F)cc2)CC1 + water, O -> NC(=O)C1CCC(c2ccc(F)cc2)CC1	addition of water to the C≡N bond	-16.3	-5.7
N#CC1CCC(c2ccc(F)cc2)CC1 + chlorine, ClCl -> N#CC1CCC(c2ccc(F)cc2)CC1Cl + hydrogen chloride, Cl	chlorination of a saturated carbon	-30.0	-29.2
N#CC1CCC(c2ccc(F)cc2)CC1 + chlorine, ClCl -> N#CC1(Cl)CCC(c2ccc(F)cc2)CC1 + hydrogen chloride, Cl	chlorination of a saturated carbon	-27.4	-26.6
N#CC1CCC(c2ccc(F)cc2)CC1 + nitric acid, O[N+](=O)[O-] -> N#CC1CCC(c2ccc(F)c([N+](=O)[O-])c2)CC1 + water, O	nitration of the aromatic ring with nitric acid	-23.6	-22.0
N#CC1CCC(c2ccc(F)cc2)CC1 + chlorine, ClCl -> N#CC1CCC(c2ccc(F)c(Cl)c2)CC1 + hydrogen chloride, Cl	chlorination of the aromatic ring	-26.9	-26.2
N#CC1CCC(c2ccc(F)cc2)CC1 + methane, C -> hydrogen cyanide, C#N + CC1CCC(c2ccc(F)cc2)CC1	exchange of groups with methane	9.7	9.1
N#CC1CCC(c2ccc(F)cc2)CC1 + nitric acid, O[N+](=O)[O-] -> N#CC1CCC(c2ccc(F)cc2[N+](=O)[O-])CC1 + water, O	nitration of the aromatic ring with nitric acid	-25.6	-24.0
N#CC1CCC(c2ccc(F)cc2)CC1 + chlorine, ClCl -> N#CC1CCC(c2ccc(F)cc2Cl)CC1 + hydrogen chloride, Cl	chlorination of the aromatic ring	-28.5	-27.8
N#CC1CCC(c2ccccc2)CC1 + chlorine, ClCl -> N#CC1CCC(c2ccccc2Cl)CC1 + hydrogen chloride, Cl	chlorination of the aromatic ring	-29.2	-28.4
N#CC1CCC(c2ccccc2)CC1 + nitric acid, O[N+](=O)[O-] -> N#CC1CCC(c2ccc([N+](=O)[O-])cc2)CC1 + water, O	nitration of the aromatic ring with nitric acid	-30.8	-29.3
N#CC1CCC(c2ccccc2)CC1 + nitric acid, O[N+](=O)[O-] -> N#CC1CCC(c2cccc([N+](=O)[O-])c2)CC1 + water, O	nitration of the aromatic ring with nitric acid	-30.8	-29.1
N#CC1CCC(c2ccccc2)CC1 + chlorine, ClCl -> N#CC1CCC(c2ccccc2)C(Cl)C1 + hydrogen chloride, Cl	chlorination of a saturated carbon	-30.0	-29.3
N#CC1CCC(c2ccccc2)CC1 + chlorine, ClCl -> N#CC1CCC(c2cccc(Cl)c2)CC1 + hydrogen chloride, Cl	chlorination of the aromatic ring	-29.6	-28.9
N#CC1CCC(c2ccccc2)CC1 + methane, C -> hydrogen cyanide, C#N + CC1CCC(c2ccccc2)CC1	exchange of groups with methane	9.8	9.3
N#CC1CCC(c2ccccc2)CC1 + chlorine, ClCl -> N#CC1(Cl)CCC(c2ccccc2)CC1 + hydrogen chloride, Cl	chlorination of a saturated carbon	-27.5	-26.8
N#CC1CCC(c2ccccc2)CC1 + water, O -> NC(=O)C1CCC(c2ccccc2)CC1	addition of water to the C≡N bond	-16.2	-5.7
cyanocyclohexane, N#CC1CCCCC1 + chlorine, ClCl -> N#CC1CCC(Cl)CC1 + hydrogen chloride, Cl	chlorination of a saturated carbon	-32.0	-31.4
cyanocyclohexane, N#CC1CCCCC1 + water, O -> carbamoylcyclohexane, NC(=O)C1CCCCC1	addition of water to the C≡N bond	-16.3	-5.7
cyanocyclohexane, N#CC1CCCCC1 + methane, C -> hydrogen cyanide, C#N + methylcyclohexane, CC1CCCCC1	exchange of groups with methane	9.8	9.5
cyanocyclohexane, N#CC1CCCCC1 + chlorine, ClCl -> N#CC1(Cl)CCCCC1 + hydrogen chloride, Cl	chlorination of a saturated carbon	-27.7	-27.0